Relaxed molecules, computed positions (Å). Atoms in the order of the SMILES, hydrogens last

N#C[C@H]1CC[C@H]([SiH3])C1

N1: at (-2.29, 1.89, 1.75)
C2: at (-1.92, 1.41, 0.76)
C3: at (-1.40, 0.80, -0.47)
C4: at (-0.08, 1.46, -0.89)
C5: at (0.99, 0.79, -0.01)
C6: at (0.35, -0.50, 0.55)
Si7: at (1.46, -2.00, 0.42)
C8: at (-0.98, -0.65, -0.21)
H9: at (-2.18, 0.89, -1.23)
H10: at (-0.10, 2.54, -0.80)
H11: at (0.08, 1.22, -1.94)
H12: at (1.30, 1.45, 0.80)
H13: at (1.89, 0.59, -0.60)
H14: at (0.11, -0.34, 1.61)
H15: at (2.73, -1.77, 1.14)
H16: at (1.76, -2.22, -1.01)
H17: at (0.81, -3.21, 0.96)
H18: at (-0.83, -1.12, -1.18)
H19: at (-1.72, -1.22, 0.34)

Triple bond: N1#C2

Angles: N1–C2–C3 178°, C2–C3–C4 111°, C2–C3–C8 110°, C4–C3–C8 103°, C3–C4–C5 105°, C4–C5–C6 106°, C5–C6–Si7 113°, C5–C6–C8 105°, Si7–C6–C8 114°, C3–C8–C6 103°

C6 [C@H]: H14, Si7, C8 anticlockwise seen from C5

CC(C)/C=C/COc1ccccc1

C1: at (-0.88, -4.11, 0.01)
C2: at (-1.85, -2.95, -0.22)
C3: at (-2.84, -3.30, -1.33)
C4: at (-1.10, -1.71, -0.57)
C5: at (-1.12, -0.57, 0.13)
C6: at (-0.36, 0.65, -0.25)
O7: at (0.51, 0.97, 0.83)
C8: at (1.26, 2.10, 0.70)
C9: at (2.07, 2.40, 1.80)
C10: at (2.88, 3.53, 1.77)
C11: at (2.89, 4.36, 0.65)
C12: at (2.09, 4.05, -0.44)
C13: at (1.27, 2.92, -0.42)
H14: at (-0.18, -3.88, 0.82)
H15: at (-1.43, -5.02, 0.28)
H16: at (-0.31, -4.31, -0.89)
H17: at (-2.41, -2.77, 0.70)
H18: at (-3.56, -2.50, -1.49)
H19: at (-2.31, -3.47, -2.27)
H20: at (-3.39, -4.21, -1.09)
H21: at (-0.48, -1.76, -1.46)
H22: at (-1.72, -0.50, 1.04)
H23: at (0.21, 0.47, -1.16)
H24: at (-1.04, 1.49, -0.43)
H25: at (2.04, 1.75, 2.66)
H26: at (3.49, 3.76, 2.62)
H27: at (3.52, 5.24, 0.63)
H28: at (2.09, 4.68, -1.31)
H29: at (0.66, 2.69, -1.28)

Double bond: C4=C5
Aromatic bonds: C8:C9, C8:C13, C9:C10, C10:C11, C11:C12, C12:C13

Angles: C1–C2–C3 110°, C1–C2–C4 110°, C3–C2–C4 110°, C2–C4–C5 125°, C4–C5–C6 124°, C5–C6–O7 108°, C6–O7–C8 117°, O7–C8–C9 115°, O7–C8–C13 125°, C9–C8–C13 120°, C8–C9–C10 120°, C9–C10–C11 120°, C10–C11–C12 120°, C11–C12–C13 121°, C8–C13–C12 120°

C4=C5 E: C2 and C6 on opposite sides

CP(C)[C@H]1O[C@H]1P(C)C

C1: at (1.31, 2.90, -0.63)
P2: at (1.23, 1.20, 0.05)
C3: at (1.43, 1.58, 1.84)
C4: at (-0.59, 1.02, 0.07)
O5: at (-1.21, 0.42, -1.08)
C6: at (-1.23, -0.30, 0.15)
P7: at (-0.33, -1.90, 0.33)
C8: at (0.45, -2.06, -1.32)
C9: at (-1.78, -3.01, 0.07)
H10: at (0.65, 3.59, -0.10)
H11: at (1.03, 2.88, -1.69)
H12: at (2.34, 3.27, -0.56)
H13: at (1.24, 0.67, 2.41)
H14: at (2.45, 1.89, 2.02)
H15: at (0.75, 2.36, 2.17)
H16: at (-1.15, 1.86, 0.47)
H17: at (-2.21, -0.32, 0.63)
H18: at (0.78, -3.10, -1.43)
H19: at (1.31, -1.41, -1.39)
H20: at (-0.26, -1.82, -2.12)
H21: at (-2.47, -2.91, 0.91)
H22: at (-2.31, -2.78, -0.85)
H23: at (-1.43, -4.04, 0.04)

Angles: C1–P2–C3 99°, C1–P2–C4 98°, C3–P2–C4 97°, P2–C4–O5 117°, P2–C4–C6 122°, O5–C4–C6 59°, C4–O5–C6 62°, C4–C6–O5 60°, C4–C6–P7 125°, O5–C6–P7 121°, C6–P7–C8 101°, C6–P7–C9 97°, C8–P7–C9 99°

CSCC=C=Cc1ccc(Cl)cc1

C1: at (-2.20, -1.05, 1.51)
S2: at (-3.45, 0.23, 1.71)
C3: at (-2.35, 1.66, 1.87)
C4: at (-1.73, 2.06, 0.56)
C5: at (-0.48, 1.85, 0.25)
C6: at (0.78, 1.62, -0.03)
C7: at (1.28, 0.39, -0.67)
C8: at (2.65, 0.11, -0.64)
C9: at (3.15, -1.05, -1.21)
C10: at (2.28, -1.94, -1.82)
Cl11: at (2.89, -3.39, -2.54)
C12: at (0.91, -1.67, -1.88)
C13: at (0.43, -0.51, -1.30)
H14: at (-2.73, -1.98, 1.30)
H15: at (-1.62, -1.16, 2.42)
H16: at (-1.54, -0.82, 0.68)
H17: at (-2.97, 2.47, 2.25)
H18: at (-1.58, 1.44, 2.60)
H19: at (-2.39, 2.51, -0.18)
H20: at (1.52, 2.37, 0.22)
H21: at (3.33, 0.80, -0.16)
H22: at (4.21, -1.27, -1.19)
H23: at (0.25, -2.37, -2.37)
H24: at (-0.63, -0.28, -1.36)

Double bonds: C4=C5, C5=C6
Aromatic bonds: C7:C8, C7:C13, C8:C9, C9:C10, C10:C12, C12:C13

Angles: C1–S2–C3 99°, S2–C3–C4 113°, C3–C4–C5 124°, C4–C5–C6 178°, C5–C6–C7 124°, C6–C7–C8 119°, C6–C7–C13 122°, C8–C7–C13 119°, C7–C8–C9 121°, C8–C9–C10 119°, C9–C10–Cl11 120°, C9–C10–C12 121°, Cl11–C10–C12 119°, C10–C12–C13 119°, C7–C13–C12 121°